Computed bond dissociation enthalpies of O=CC1CCN(S)CC1 (isolated molecules, 298.15 K, machine-learned potential, ±0.5 kcal/mol)

bond: radicals formed | bond dissociation enthalpy (kcal/mol)
N-S: O=CC1CC[N]CC1 + [SH] | 63.5
S-H: O=CC1CCN([S])CC1 + [H] | 70.8
C-C: [CH]=O + SN1CC[CH]CC1 | 82.6
C-H: O=C[C]1CCN(S)CC1 + [H] | 87.1
C-H: O=[C]C1CCN(S)CC1 + [H] | 89.4
C-H: O=CC1C[CH]N(S)CC1 + [H] | 93.7
C-H: O=CC1[CH]CN(S)CC1 + [H] | 100.8